Calculated vibrations (isolated molecules, harmonic)

O=C1N[C@H](O)[C@@H]1C(F)F, C4H5F2NO2

Vibrational wavenumbers, cm⁻¹: 86, 99, 136, 200, 312, 357, 424, 450, 527, 542, 545, 683, 720, 797, 874, 945, 968, 1025, 1116, 1154, 1171, 1181, 1206, 1301, 1312, 1354, 1392, 1406, 1428, 1471, 1866, 3113, 3116, 3124, 3617, 3814
Zero-point energy: 2.717 eV
Entropy at 298.15 K (vibrations below 60 cm^-1 counted as 60): 373.2 J/(mol K)
Rotational constants (GHz): 2.322, 1.502, 1.140

O=C1N[C@H](O)[C@@H]1O, C3H5NO3

Vibrational wavenumbers, cm⁻¹: 85, 196, 261, 269, 394, 465, 519, 524, 602, 728, 804, 848, 960, 974, 1130, 1147, 1173, 1225, 1280, 1317, 1350, 1371, 1404, 1466, 1860, 3087, 3125, 3617, 3752, 3822
Zero-point energy: 2.465 eV
Entropy at 298.15 K (vibrations below 60 cm^-1 counted as 60): 337.8 J/(mol K)
Rotational constants (GHz): 4.456, 2.589, 1.858